## Calculated effects of one substituent (gas phase)

### Length of the C-O bond

| substituent | molecule | length of the C-O bond (Å) |
| --- | --- | --- |
| acetoxy | CC(=O)ON(CC#N)C(=O)O | 1.337 |
| propynyl | CC#CN(CC#N)C(=O)O | 1.339 |
| cyanomethyl | N#CCN(CC#N)C(=O)O | 1.347 |
| H | N#CCNC(=O)O | 1.348 |
| cyclobutyl | N#CCN(C(=O)O)C1CCC1 | 1.349 |
| trimethylsilyl | C[Si](C)(C)N(CC#N)C(=O)O | 1.355 |
| tert-butyl | CC(C)(C)N(CC#N)C(=O)O | 1.358 |

### Length of the C=O bond

| substituent | molecule | length of the C=O bond (Å) |
| --- | --- | --- |
| trifluoromethyl | CC(C)COC(=O)c1cccc(C(F)(F)F)c1 | 1.206 |
| H | CC(C)COC(=O)c1ccccc1 | 1.207 |
| hydroxymethyl | CC(C)COC(=O)c1cccc(CO)c1 | 1.207 |
| cyclopropyl | CC(C)COC(=O)c1cccc(C2CC2)c1 | 1.208 |
| amino | CC(C)COC(=O)c1cccc(N)c1 | 1.208 |
| acetamido | CC(=O)Nc1cccc(C(=O)OCC(C)C)c1 | 1.208 |
| isopropyl | CC(C)COC(=O)c1cccc(C(C)C)c1 | 1.208 |
| methylthio | CSc1cccc(C(=O)OCC(C)C)c1 | 1.208 |

### Length of the C=S bond

| substituent | molecule | length of the C=S bond (Å) |
| --- | --- | --- |
| methylsulfonyl | CS(=O)(=O)NC(=S)NC(=O)O | 1.640 |
| methylthio | CSNC(=S)NC(=O)O | 1.645 |
| H | NC(=S)NC(=O)O | 1.651 |
| methyl | CNC(=S)NC(=O)O | 1.655 |
| trimethylsilyl | C[Si](C)(C)NC(=S)NC(=O)O | 1.658 |
| ethyl | CCNC(=S)NC(=O)O | 1.658 |